# Computed electron affinities of radicals (isolated molecules, 298.15 K, from a machine-learned potential, ±2 kJ/mol)

radical: anion | electron affinity (kJ/mol)
C=CC=Nc1ccc([NH])cc1: C=CC=Nc1ccc([NH-])cc1 | 193